Geometry and vibrations, computed (gas phase, Å, at the energy minimum)

**CN(C)[C@@]1(N)CC[C@@H]2CC[C@@H]3[C@@H](S)CCC[C@]231, C14H26N2S**

43
C14H26N2S
H 2.940 -2.659 -1.205
C 2.061 -2.313 -0.661
C -1.603 -1.976 0.983
C -1.098 -2.329 -0.437
H -1.286 3.763 0.171
H -1.933 -2.446 -1.128
H 1.480 -0.186 1.972
H -1.056 -2.530 1.746
N -0.940 1.784 -0.590
H -0.557 -3.275 -0.441
C -1.315 -0.490 1.045
H 0.610 1.555 2.415
H -2.417 2.510 0.729
H -2.498 3.096 -0.923
C -0.425 2.157 -1.895
H -0.769 2.511 1.965
C -1.814 2.840 -0.114
C 0.093 1.262 0.355
C 2.428 -1.295 0.407
H -2.033 -0.007 0.375
C -0.182 -1.152 -0.927
S 1.972 -0.530 -2.678
H -0.758 -0.178 3.121
H 0.715 -2.507 -2.325
H 1.761 1.594 -0.788
H 2.887 -0.414 -0.043
H 0.236 1.390 -2.282
C 1.048 -1.727 -1.640
H -0.759 -0.549 -1.630
N 1.435 1.784 0.152
C -1.222 0.367 2.298
H 3.166 -1.724 1.087
H 0.827 -1.787 1.713
H 1.614 -3.188 -0.181
H -2.197 0.711 2.643
C -0.310 1.535 1.837
H -1.264 2.264 -2.583
H -2.660 -2.208 1.110
H 1.448 2.788 0.285
C 1.190 -0.893 1.199
C 0.043 -0.305 0.346
H 1.016 -0.353 -3.597
H 0.127 3.109 -1.889

Frequencies (harmonic, cm-1): 45, 79, 104, 131, 162, 175, 196, 223, 230, 271, 283, 287, 301, 314, 321, 344, 367, 386, 399, 416, 439, 446, 454, 480, 520, 547, 580, 609, 637, 650, 691, 720, 756, 802, 827, 840, 850, 884, 901, 926, 931, 947, 953, 965, 983, 1007, 1017, 1027, 1030, 1054, 1078, 1080, 1097, 1119, 1127, 1133, 1141, 1149, 1167, 1174, 1181, 1193, 1223, 1241, 1248, 1257, 1261, 1274, 1282, 1299, 1303, 1314, 1315, 1324, 1336, 1344, 1349, 1353, 1364, 1381, 1387, 1401, 1437, 1445, 1476, 1477, 1487, 1499, 1501, 1504, 1506, 1510, 1513, 1524, 1525, 1539, 1654, 2700, 2932, 2943, 3025, 3028, 3033, 3045, 3047, 3049, 3056, 3058, 3064, 3068, 3072, 3080, 3087, 3090, 3094, 3098, 3106, 3116, 3125, 3143, 3162, 3482, 3573
Zero-point energy: 10.618 eV
Entropy at 298.15 K (vibrations below 60 cm^-1 counted as 60): 522.2 J/(mol K)
Rotational constants (GHz): 0.588, 0.433, 0.346

**CN(C)[C@@]1(N)CC[C@@H]2CC[C@H]3[C@H](S)CCC[C@]231, C14H26N2S**

43
C14H26N2S
C 0.055 -0.615 0.148
N 0.609 0.272 -2.183
H -3.323 -1.621 -0.176
H -0.551 2.014 0.669
H -0.528 -2.687 0.043
H -1.629 -1.321 1.117
H 2.417 -1.242 -1.540
H -3.250 1.770 1.704
H 1.386 0.586 -2.752
H -2.046 1.106 -0.533
H -0.205 -2.034 2.633
H 1.420 0.222 1.475
H 0.435 -2.199 -1.344
H 2.000 -2.535 0.410
C -1.252 -0.307 0.935
C 2.314 -0.627 -0.648
H -1.968 -2.559 -1.907
C 0.252 -1.043 2.580
C -0.847 0.035 2.376
C 1.008 0.251 -0.779
H 2.575 3.228 -0.472
C -2.796 -0.909 -0.818
H 3.188 0.015 -0.588
N 1.302 1.603 -0.233
H 3.137 1.768 -1.275
H -1.307 -1.013 -2.367
C 1.052 -0.795 1.311
C 2.216 -1.492 0.645
H 0.839 -0.885 3.483
H 3.140 -1.458 1.220
C 2.254 2.355 -1.039
S -3.839 0.787 1.011
H 1.821 2.714 -1.984
H -0.412 1.028 2.506
C -2.368 0.264 0.076
C 0.137 2.447 -0.046
H -1.688 -0.068 3.059
H 0.467 3.409 0.346
H -3.507 -0.575 -1.575
H -0.144 0.935 -2.332
H -0.407 2.653 -0.983
C -1.611 -1.607 -1.510
C -0.347 -1.870 -0.662

Frequencies (harmonic, cm-1): 66, 108, 114, 166, 170, 183, 194, 221, 241, 243, 272, 274, 288, 311, 324, 342, 365, 374, 387, 403, 429, 455, 460, 480, 516, 545, 563, 601, 605, 646, 658, 778, 784, 814, 827, 839, 875, 881, 901, 915, 918, 928, 933, 970, 980, 986, 1003, 1032, 1056, 1069, 1080, 1096, 1108, 1116, 1124, 1141, 1152, 1168, 1171, 1177, 1188, 1202, 1217, 1228, 1242, 1245, 1265, 1266, 1284, 1291, 1300, 1309, 1316, 1327, 1328, 1342, 1359, 1367, 1373, 1376, 1398, 1443, 1472, 1479, 1481, 1487, 1496, 1497, 1501, 1507, 1509, 1511, 1514, 1517, 1522, 1528, 1654, 2695, 2924, 2950, 2971, 3015, 3020, 3022, 3039, 3046, 3048, 3058, 3072, 3077, 3081, 3083, 3099, 3099, 3101, 3102, 3111, 3129, 3133, 3150, 3185, 3478, 3566
Zero-point energy: 10.626 eV
Entropy at 298.15 K (vibrations below 60 cm^-1 counted as 60): 518.6 J/(mol K)
Rotational constants (GHz): 0.615, 0.357, 0.342

**CN(C)[C@@]1(N)CCN[C@@](CO)(B(O)O)[C@@H]1F, C8H19BFN3O3**

35
C8H19BFN3O3
O -2.099 1.073 1.007
N -0.126 -2.289 -1.395
C 0.163 -1.101 0.820
H -0.781 -1.502 1.198
H 0.180 1.263 -2.308
B -0.804 1.134 0.423
H -2.974 0.142 -1.120
C -0.712 0.650 -2.307
H 0.722 -2.827 -1.502
C 2.046 0.693 -0.484
H 2.232 -1.419 -0.830
H 1.648 1.541 -1.040
H 1.623 -0.537 -2.224
H 0.435 2.631 0.256
H 3.131 0.754 -0.563
O 1.205 -0.098 3.466
H 1.145 0.165 4.385
H -2.508 1.936 0.934
H 0.138 1.611 2.959
N -0.894 -0.009 -1.003
F 1.161 -1.979 1.229
C 0.143 0.538 2.752
O -0.448 2.415 -0.055
H 2.362 0.370 1.512
C 0.171 -1.048 -0.711
N 1.686 0.842 0.922
H -0.771 -2.860 -0.864
H -0.662 -0.102 -3.096
H -2.425 -1.184 -0.121
C 1.572 -0.607 -1.137
H -2.293 -1.314 -1.897
C 0.351 0.335 1.269
H -1.564 1.302 -2.475
C -2.231 -0.644 -1.042
H -0.824 0.124 3.042

Frequencies (harmonic, cm-1): 86, 119, 148, 166, 188, 194, 219, 223, 234, 244, 249, 264, 274, 285, 296, 311, 319, 333, 362, 380, 394, 409, 425, 459, 512, 516, 525, 539, 579, 612, 651, 668, 729, 801, 817, 838, 896, 899, 951, 959, 974, 1012, 1030, 1034, 1050, 1055, 1063, 1093, 1115, 1123, 1139, 1166, 1184, 1188, 1216, 1230, 1241, 1247, 1269, 1277, 1282, 1299, 1337, 1354, 1364, 1376, 1405, 1424, 1437, 1450, 1470, 1483, 1490, 1493, 1502, 1510, 1512, 1520, 1524, 1672, 3020, 3050, 3051, 3054, 3058, 3070, 3076, 3094, 3107, 3138, 3160, 3176, 3197, 3513, 3522, 3601, 3818, 3864, 3878
Zero-point energy: 8.191 eV
Entropy at 298.15 K (vibrations below 60 cm^-1 counted as 60): 512.4 J/(mol K)
Rotational constants (GHz): 0.715, 0.561, 0.471

**CN(C)[C@@]1(N)CCN[C@](CO)(B(O)O)[C@@H]1F, C8H19BFN3O3**

35
C8H19BFN3O3
H -0.683 1.289 -0.977
C 1.005 0.685 0.273
H 2.502 -0.523 -0.633
H 0.031 2.874 1.753
H -3.465 0.086 0.253
H -2.370 -1.905 -0.299
H -1.264 1.893 2.445
C 0.981 0.622 2.716
H 1.263 2.682 -0.116
H -1.208 2.130 0.711
O -2.712 0.153 -0.336
B -1.160 -1.001 -2.554
O -2.270 -0.353 -2.991
H 0.561 -1.843 1.309
C 1.932 -0.527 0.298
H 1.386 -0.382 2.813
C -0.592 1.984 1.593
C -1.846 -0.970 -0.093
H -0.854 -1.795 -4.287
N 0.228 -2.013 -0.741
N 0.194 0.757 1.495
H 2.476 1.752 -0.644
H 0.320 0.792 3.565
C 1.137 -1.823 0.383
H 1.813 -2.678 0.408
C -0.645 -0.879 -1.040
C 0.054 0.490 -0.928
F 0.848 0.633 -2.082
H 2.648 -0.431 1.113
H -1.513 -0.955 0.943
O -0.464 -1.795 -3.411
N 1.834 1.881 0.127
H -2.716 0.087 -2.256
H 1.803 1.344 2.765
H 0.744 -2.262 -1.573

Frequencies (harmonic, cm-1): 70, 78, 98, 103, 142, 161, 176, 222, 226, 230, 237, 260, 266, 289, 296, 315, 318, 338, 367, 390, 398, 434, 470, 477, 502, 516, 548, 579, 588, 630, 689, 736, 748, 762, 792, 849, 895, 906, 946, 993, 1015, 1021, 1028, 1042, 1054, 1071, 1078, 1106, 1116, 1120, 1132, 1151, 1184, 1190, 1196, 1227, 1255, 1269, 1274, 1298, 1313, 1338, 1349, 1368, 1398, 1402, 1418, 1441, 1442, 1452, 1472, 1489, 1498, 1502, 1511, 1516, 1522, 1527, 1533, 1663, 2978, 3001, 3042, 3049, 3053, 3084, 3093, 3098, 3105, 3109, 3114, 3132, 3149, 3496, 3548, 3582, 3731, 3856, 3861
Zero-point energy: 8.189 eV
Entropy at 298.15 K (vibrations below 60 cm^-1 counted as 60): 529.8 J/(mol K)
Rotational constants (GHz): 0.819, 0.440, 0.397